# Proton affinities of C=CC=C(C(=O)COC)[Si](C)(C)C (calculated, isolated molecules, 298.15 K, machine-learned potential, ±2 kJ/mol)

ion formed: atom; proton affinity (kJ/mol)
C=CC=C(C(=[OH+])COC)[Si](C)(C)C: O; 910